## Isomers of C11H12O2 (computed, isolated molecules, 298.15 K, from a machine-learned potential, ±0.6 kcal/mol)

isomer: relative enthalpy (kcal/mol)
C/C(=C\C(=O)O)c1ccc(C)cc1: 0.0
C=CC(=O)OCc1ccc(C)cc1: 14.8
CO/C=C/C=C/C=C/c1ccco1: 62.1